Conformers (computed, isolated molecules, atoms numbered as in the SMILES, hydrogens last, ±0.4 kJ/mol):

COCN(C)/C=C/CC(=O)O

conformer,shape,energy above the lowest (kJ/mol)
1,C1-O2-C3-N4 67°; O2-C3-N4-C5 60°; C3-N4-C6-C7 156°; C6-C7-C8-C9 125°; C7-C8-C9-O10 8°,0.00
2,C1-O2-C3-N4 -67°; O2-C3-N4-C5 -60°; C3-N4-C6-C7 -158°; C6-C7-C8-C9 -114°; C7-C8-C9-O10 110°,0.56
3,C1-O2-C3-N4 -178°; O2-C3-N4-C5 68°; C3-N4-C6-C7 152°; C6-C7-C8-C9 -121°; C7-C8-C9-O10 -12°,4.67
4,C1-O2-C3-N4 178°; O2-C3-N4-C5 -68°; C3-N4-C6-C7 -153°; C6-C7-C8-C9 107°; C7-C8-C9-O10 -112°,5.15
5,C1-O2-C3-N4 178°; O2-C3-N4-C5 -68°; C3-N4-C6-C7 -153°; C6-C7-C8-C9 -132°; C7-C8-C9-O10 -18°,5.25

COCN(C)/C=C/CC(C)=O

conformer,shape,energy above the lowest (kJ/mol)
1,C1-O2-C3-N4 67°; O2-C3-N4-C5 60°; C3-N4-C6-C7 157°; C6-C7-C8-C9 -112°; C7-C8-C9-C10 80°,0.00
2,C1-O2-C3-N4 -66°; O2-C3-N4-C5 -59°; C3-N4-C6-C7 -156°; C6-C7-C8-C9 -127°; C7-C8-C9-C10 172°,1.21
3,C1-O2-C3-N4 66°; O2-C3-N4-C5 60°; C3-N4-C6-C7 156°; C6-C7-C8-C9 -125°; C7-C8-C9-C10 167°,2.05
4,C1-O2-C3-N4 -67°; O2-C3-N4-C5 -61°; C3-N4-C6-C7 -158°; C6-C7-C8-C9 98°; C7-C8-C9-C10 64°,2.20
5,C1-O2-C3-N4 68°; O2-C3-N4-C5 61°; C3-N4-C6-C7 158°; C6-C7-C8-C9 -26°; C7-C8-C9-C10 -83°,3.96

COCN(C)/C=C\CC(C)=O

conformer,shape,energy above the lowest (kJ/mol)
1,C1-O2-C3-N4 -180°; O2-C3-N4-C5 70°; C3-N4-C6-C7 4°; C6-C7-C8-C9 -95°; C7-C8-C9-C10 -64°,0.00
2,C1-O2-C3-N4 -66°; O2-C3-N4-C5 -61°; C3-N4-C6-C7 -164°; C6-C7-C8-C9 -87°; C7-C8-C9-C10 -70°,0.56
3,C1-O2-C3-N4 67°; O2-C3-N4-C5 59°; C3-N4-C6-C7 169°; C6-C7-C8-C9 97°; C7-C8-C9-C10 -75°,4.76
4,C1-O2-C3-N4 177°; O2-C3-N4-C5 -70°; C3-N4-C6-C7 -162°; C6-C7-C8-C9 -84°; C7-C8-C9-C10 -68°,5.15